Geometry, calculated (gas phase, Å, at the energy minimum):

**CC(C)[C@@]12CS[C@H]1SCSCC[C@@H]2S(=O)(=O)Nc1ccncn1, C14H21N3O2S4**

44
CC(C)[C@@]12CS[C@H]1SCSCC[C@@H]2S(=O)(=O)Nc1ccncn1 C14H21N3O2S4
N -2.8063 -2.4976 -1.7911
H 2.7314 -0.5324 1.8849
S 0.3445 3.4488 1.4448
H -2.4034 -0.0691 0.0823
H -2.0021 1.5857 -1.4564
H 0.4590 -3.1683 -1.3391
C -1.6402 -2.6637 -1.1701
H -0.5332 2.1309 -0.6702
S -2.4352 3.2620 0.1098
H 3.0815 -0.8498 -0.1867
C -0.4730 -3.0016 -1.8541
N -1.6988 -2.4930 0.2147
H -0.3998 1.4854 2.5065
C 0.9588 0.5731 1.0557
O 0.6888 -2.5515 0.8970
C -1.6067 0.5864 0.4332
H -1.8765 0.8657 1.4484
C 1.9095 0.9833 -0.1053
C 1.7703 -0.1281 2.1886
H 3.0925 0.1002 -1.6670
N -1.7550 -2.9725 -3.8785
C 2.4640 -0.2385 -0.8443
C -0.5978 -3.1325 -3.2252
S 1.8824 1.4097 3.1753
H 0.2630 -3.3869 -3.8294
H -0.0377 -0.4062 -0.6170
O -1.0758 -1.6884 2.4293
H -2.6291 -2.2802 0.5491
S -0.5055 -1.8058 1.1270
C -0.2750 -0.1766 0.4238
H 1.2208 -0.8760 2.7471
C -1.4455 3.6358 1.5892
C -2.7991 -2.6752 -3.1132
C 3.0962 1.8657 0.2826
C 0.5279 1.7414 2.0009
H 2.8045 2.7883 0.7758
H 1.3051 1.5567 -0.8131
H 1.6982 -0.8873 -1.2648
H -3.7508 -2.5532 -3.6124
H -1.6374 4.6845 1.8064
C -1.5564 1.8126 -0.4884
H -1.7818 3.0479 2.4418
H 3.7882 1.3402 0.9395
H 3.6357 2.1302 -0.6274

Rotational constants (GHz): 0.297, 0.149, 0.127

**CC(C)[C@@]12CSCC[C@@H]1CCCNCO2, C12H23NOS**

38
CC(C)[C@@]12CSCC[C@@H]1CCCNCO2 C12H23NOS
H -3.8401 0.2929 -1.0959
H 3.7377 0.6264 -1.8304
C 0.4222 0.5669 -2.1253
C -0.0471 -1.5298 1.7417
H 3.6197 0.9163 0.4228
C -2.8940 0.7682 -0.8369
H -2.8791 -1.9309 -1.2469
H 2.7019 -0.7435 -1.5099
H 0.6947 -2.2998 1.9714
H 1.7986 0.3682 1.9130
C -0.5723 0.3557 0.1255
C -0.3037 -0.7263 3.0127
H -2.3769 -0.6231 0.6782
H 0.3327 -0.5148 -2.0676
H 1.8951 1.8824 -2.4939
H -0.1950 0.9290 -2.9481
C 0.4767 -0.6893 0.5626
H -1.1922 -2.2481 -0.8806
C 2.7528 0.3480 -1.4559
O -0.0724 1.1828 -0.9308
H -3.1142 1.5671 -0.1318
H -0.9621 -2.0485 1.4560
C -1.8894 -1.4759 -1.2036
H 2.1679 1.8032 0.0101
H 0.6261 -0.3517 3.4374
C 2.6163 0.8102 0.0028
H -0.7717 -1.3573 3.7672
C -0.7556 1.3635 1.2675
H 0.2034 1.8327 1.4798
H 2.4919 -1.0093 1.1130
C 1.8605 -0.1302 0.9451
H -1.4397 2.1523 0.9631
S -1.4518 0.6538 2.7761
H 0.6274 -1.3822 -0.2671
H -1.6311 -1.1843 -2.2210
H -2.4801 1.2182 -1.7388
N 1.7832 0.8814 -2.4035
C -1.9401 -0.2743 -0.2579

Rotational constants (GHz): 0.746, 0.489, 0.379

**CC(C)[C@@]12NC[C@H]1CCCCO2, C10H19NO**

31
CC(C)[C@@]12NC[C@H]1CCCCO2 C10H19NO
H 0.0554 -3.0321 0.2617
H 0.1623 0.5932 -1.4564
H 2.2259 -2.2968 -0.7308
N 0.7264 0.8147 1.9141
C -0.6890 -0.5252 1.1629
H -0.3686 2.8847 0.4795
H -1.3644 1.4153 1.9842
C 0.5678 0.1707 0.6065
C 1.8083 1.7999 -0.8361
C -1.2389 -1.7552 -0.9420
H 1.7390 2.4957 -1.6720
H -2.3830 -0.1040 -0.1255
H -2.5085 -1.5748 0.8100
C -0.7081 0.5802 2.2313
H -1.6062 1.8594 -0.2492
H 2.5653 1.0529 -1.0607
H 1.0214 1.7820 1.8851
H -1.0977 -1.0918 -1.7981
H -1.9777 -2.4930 -1.2585
H -0.6106 2.8979 -1.2593
H 0.2203 -3.2241 -1.4663
H -0.8860 0.2691 3.2588
O 1.6142 -0.7501 0.3575
C 1.3669 -1.6279 -0.7300
C -0.6013 2.2542 -0.3798
H -0.2934 -1.4102 1.6593
H 2.1503 2.3644 0.0339
C 0.0906 -2.4777 -0.6781
C 0.4470 1.1608 -0.5691
C -1.8093 -0.9528 0.2473
H 1.3819 -1.0796 -1.6802

Rotational constants (GHz): 1.221, 0.912, 0.778

**CC(C)[C@@]12SCC[C@@](O)(CCO)[C@]1(C(N)=O)CSC[C@@H]2Br, C14H24BrNO3S2**

45
CC(C)[C@@]12SCC[C@@](O)(CCO)[C@]1(C(N)=O)CSC[C@@H]2Br C14H24BrNO3S2
C -1.6731 -1.2345 1.6160
C 0.4705 -0.7509 0.2169
C 2.5644 1.8857 -1.8749
H -2.3433 2.9504 0.4829
N 1.2779 -0.9035 2.5897
H -0.9625 2.6090 2.3673
H -2.5409 1.7917 -0.8269
C 0.3249 -0.5074 -2.3763
O 2.3624 0.4446 1.1808
H -1.1979 -0.9680 2.5539
H 0.8186 -1.8025 2.6573
C -2.4441 1.8891 0.2510
H -0.1745 1.0871 2.7435
H 2.5252 2.9678 -1.9911
H 2.9278 -0.3652 -0.5698
O 2.3853 -0.7159 -1.2877
C -1.6621 -2.7417 1.4224
H -2.1158 -3.2171 2.2894
H -1.9316 1.2302 2.8588
H -3.3650 1.5319 0.7007
H 0.8084 -0.0075 -3.2156
H 1.6567 -2.5406 -0.1290
C -1.0554 1.5264 2.2837
H 0.4328 1.8879 -1.6876
C 0.6099 -2.2884 0.0115
C 1.0994 -0.1033 -1.1204
H 3.4264 1.6623 -1.2418
H 1.3425 1.8849 -0.1814
H -0.3691 1.6375 0.2995
C -1.2071 1.1724 0.7986
H 0.0754 -2.5683 -0.8895
S -2.0506 -0.8649 -0.9987
H 0.4108 -1.5796 -2.5429
C 1.2828 1.4436 -1.1699
S 0.0144 -3.3825 1.3148
H 2.9447 0.4216 -3.0431
H -1.2482 0.9828 -2.2995
O 2.7514 1.3546 -3.1739
H -1.6422 -0.4417 -3.2417
H -2.2266 -3.0247 0.5373
H 2.0374 -0.7164 3.2247
C -1.0718 -0.3635 0.4763
C 1.4409 -0.3421 1.3662
Br -3.5757 -0.8315 1.9593
C -1.1331 -0.0997 -2.3411

Rotational constants (GHz): 0.361, 0.177, 0.161

**CC(C)[C@@]12SCC[C@@](O)(CCO)[C@]1(C(N)=O)CSC[C@H]2Br, C14H24BrNO3S2**

45
CC(C)[C@@]12SCC[C@@](O)(CCO)[C@]1(C(N)=O)CSC[C@H]2Br C14H24BrNO3S2
C -0.2394 -0.8953 -1.9833
H 0.7091 2.7867 2.0480
H 0.1794 -1.7106 -1.4132
H 0.8371 -3.0731 2.7419
H -2.3440 -0.4712 1.3016
C -0.0496 -1.1173 2.5513
C -2.0000 -0.2235 0.3019
H 0.4346 3.2770 -1.0944
H 2.3220 -1.7646 1.3677
H -1.0259 3.0366 -0.1239
H 2.1984 -0.0432 1.6117
C -0.4833 0.1039 0.3266
H 0.5278 1.9902 -3.4961
H -1.0762 2.7116 -3.6296
H 2.2229 -1.5073 -1.0856
S 1.7667 0.8423 -1.2250
H -2.5453 0.6739 0.0290
O -1.4216 1.6666 1.9205
C -0.5314 1.8273 -3.3001
H -1.1168 -1.3372 2.5970
N 0.7573 1.9519 1.4882
C 1.8810 -0.8542 0.9627
C -0.6153 2.9866 -1.1264
C -0.8028 1.6255 -1.8056
S -2.5636 -1.5948 -0.7303
O 0.1464 -2.3348 0.4992
H 0.0461 -2.4639 4.2055
C 2.4155 -0.6495 -0.4427
C -0.4302 1.3355 1.2904
H -1.7564 -2.1247 -2.8668
C -0.0133 0.4248 -1.1760
H -0.8003 -2.4592 0.3355
H -1.8602 1.3737 -1.7110
H 0.1041 -0.1659 3.0586
H -2.1987 -0.4194 -2.8103
H 1.4688 1.8808 0.7750
H -1.1418 3.7321 -1.7211
H 3.4947 -0.5018 -0.4150
H -0.8544 0.9921 -3.9126
Br 0.7639 -1.0986 -3.6703
C -1.6930 -1.2169 -2.2710
C 0.3648 -1.0424 1.0663
O 1.9082 -1.6478 3.8232
C 0.6720 -2.1844 3.3548
H 2.3426 -2.3171 4.3536

Rotational constants (GHz): 0.323, 0.186, 0.177